Conformers of CNCC[C@@H]1C[C@@H](C#N)[C@@]2(Cl)[C@H](NS[C@@H]2OC)[C@@H]1C, calculated (isolated molecules, atoms numbered as in the SMILES, hydrogens last, ±0.4 kJ/mol):

conformer: shape | relative energy (kJ/mol)
1: C1-N2-C3-C4 -71°; N2-C3-C4-C5 -166°; C3-C4-C5-C6 -56°; S14-C15-O16-C17 76°; C4 on C5 axial; C8 on C7 equatorial; Cl11 on C10 axial; C15 on C10 equatorial; N13 on C12 axial; C19 on C18 equatorial | 0.0
2: C1-N2-C3-C4 64°; N2-C3-C4-C5 -172°; C3-C4-C5-C6 -61°; S14-C15-O16-C17 76°; C4 on C5 axial; C8 on C7 equatorial; Cl11 on C10 axial; C15 on C10 equatorial; N13 on C12 axial; C19 on C18 equatorial | 3.6
3: C1-N2-C3-C4 66°; N2-C3-C4-C5 -171°; C3-C4-C5-C6 -58°; S14-C15-O16-C17 76°; C4 on C5 axial; C8 on C7 equatorial; Cl11 on C10 axial; C15 on C10 equatorial; N13 on C12 axial; C19 on C18 equatorial | 3.7
4: C1-N2-C3-C4 177°; N2-C3-C4-C5 -174°; C3-C4-C5-C6 -59°; S14-C15-O16-C17 130°; C4 on C5 axial; C8 on C7 equatorial; Cl11 on C10 axial; C15 on C10 equatorial; N13 on C12 axial; C19 on C18 equatorial | 6.5